# Enthalpies of isomers (calculated, isolated molecules, 298.15 K)

## C9H16O2S (±0.9 kJ/mol)

isomer: enthalpy above the lowest of these (kJ/mol)
- C[S@](=O)[C@H]1C=CCC[C@H]1CCO: 13
- C[S@](=O)[C@@H]1C=CCC[C@H]1CCO: 7
- C[S@](=O)[C@H]1C=CCC[C@@H]1CCO: 6
- C[S@](=O)[C@@H]1C=CCC[C@@H]1CCO: 0

## C7H8N2O2 (±2 kJ/mol)

- N#CC/C=N/C(=O)C[C@H]1CO1: 172
- O=C(Cc1ccncc1)NO: 102
- CC(=O)CCC(=O)/N=C/C#N: 56
- N#CCCOC(=O)CCC#N: 0

## C8H13FN2O2 (±1 kJ/mol)

- O=C(N[C@H]1N[C@@H](F)CCO1)C1CC1: 9
- O=C(N[C@H]1N[C@H](F)CCO1)C1CC1: 0